Acidities, computed (isolated molecules, 298.15 K, ±0.5 kcal/mol):

**CC(C)(C)C1(NN)CCCCC2CCCC21**

ion formed                      atom  deprotonation enthalpy (kcal/mol)
CC(C)(C)C1([N-]N)CCCCC2CCCC21   N     383.0
CC(C)(C)C1(N[NH-])CCCCC2CCCC21  N     385.7

**COC(=O)CNS(=O)(=O)CC(C)=O**

ion formed                      atom  deprotonation enthalpy (kcal/mol)
COC(=O)C[N-]S(=O)(=O)CC(C)=O    N     337.8
COC(=O)CNS(=O)(=O)[CH-]C(C)=O   C     340.4
COC(=O)[CH-]NS(=O)(=O)CC(C)=O   C     345.4
[CH2-]C(=O)CS(=O)(=O)NCC(=O)OC  C     346.2

**COCN(C)C(C)=O**

ion formed          atom  deprotonation enthalpy (kcal/mol)
[CH2-]C(=O)N(C)COC  C     370.7

**NCCC(=NO)C1CC1**

ion formed          atom  deprotonation enthalpy (kcal/mol)
NCCC(=N[O-])C1CC1   O     358.6
[NH-]CCC(=NO)C1CC1  N     389.7

**CC(C)(C)c1cccc(CCCN)c1**

ion formed                  atom  deprotonation enthalpy (kcal/mol)
CC(C)(C)c1cccc(CCC[NH-])c1  N     388.2

**O=C(O)Cc1cc(B(O)O)[nH]n1**

ion formed                    atom  deprotonation enthalpy (kcal/mol)
O=C(O)Cc1cc(B(O)O)[n-]n1      N     328.0
O=C([O-])Cc1cc(B(O)O)[nH]n1   O     340.5
O=C(O)Cc1cc(B([O-])O)[nH]n1   O     345.7
O=C(O)[CH-]c1cc(B(O)O)[nH]n1  C     352.1

**O=[N+]([O-])CN=CCCc1ccccc1**

ion formed                      atom  deprotonation enthalpy (kcal/mol)
O=[N+]([O-])[CH-]N=CCCc1ccccc1  C     342.2

**N#CCC(O)CS**

ion formed      atom  deprotonation enthalpy (kcal/mol)
N#CCC(O)C[S-]   S     336.5
N#C[CH-]C(O)CS  C     359.0

**CC=NC(=O)CC1CO1**

ion formed           atom  deprotonation enthalpy (kcal/mol)
CC=NC(=O)[CH-]C1CO1  C     353.3

**N#CCCC1CCC1**

ion formed       atom  deprotonation enthalpy (kcal/mol)
N#C[CH-]CC1CCC1  C     374.5

**CC(=O)OC1COC(CO)C1**

ion formed               atom  deprotonation enthalpy (kcal/mol)
[CH2-]C(=O)OC1COC(CO)C1  C     364.2
CC(=O)OC1COC(C[O-])C1    O     369.1